**Conformers of NC(=O)c1cccc(C(=O)OCC2CC2)c1 (calculated, isolated molecules, atoms numbered as in the SMILES, hydrogens last, ±0.4 kJ/mol)**

conformer: shape | ΔE (kJ/mol)
1: H17-N1-C2-O3 164°; N1-C2-C4-C5 166°; C7-C8-C9-O10 -179°; C8-C9-O11-C12 179°; C9-O11-C12-C13 -94° | 0.00
2: H17-N1-C2-O3 164°; N1-C2-C4-C5 167°; C7-C8-C9-O10 -176°; C8-C9-O11-C12 -178°; C9-O11-C12-C13 95° | 0.13
3: H17-N1-C2-O3 -8°; N1-C2-C4-C5 -166°; C7-C8-C9-O10 178°; C8-C9-O11-C12 179°; C9-O11-C12-C13 -78° | 0.15
4: H17-N1-C2-O3 8°; N1-C2-C4-C5 165°; C7-C8-C9-O10 -180°; C8-C9-O11-C12 -180°; C9-O11-C12-C13 -180° | 0.50
5: H17-N1-C2-O3 -9°; N1-C2-C4-C5 -162°; C7-C8-C9-O10 0°; C8-C9-O11-C12 179°; C9-O11-C12-C13 180° | 1.49